Reaction thermochemistry (computed, isolated molecules, 298.15 K, ±0.8 kcal/mol)

reaction: type | heat of reaction (kcal/mol) | ΔG (kcal/mol)
- C=CC1CCC(c2ccncc2[N+](=O)[O-])C1=O + water, O = C=CC1CCC(c2ccncc2)C1=O + nitric acid, O[N+](=O)[O-]: reverse of the nitration of the aromatic ring with nitric acid | 26.9 | 25.3
- C=CCC1(Cl)CCC(C#N)C1=O + hydrogen chloride, Cl = C=CCC1CCC(C#N)C1=O + chlorine, ClCl: reverse of the chlorination of a saturated carbon | 29.6 | 28.7